Proton affinities, computed (isolated molecules, 298.15 K, ±2 kJ/mol)

COc1ccc(P(C)C)[nH]1:

ion formed,atom,proton affinity (kJ/mol)
COc1ccc([PH+](C)C)[nH]1,P,973
C[OH+]c1ccc(P(C)C)[nH]1,O,769

COc1ccc(SC)[nH]1:

ion formed,atom,proton affinity (kJ/mol)
COc1ccc([SH+]C)[nH]1,S,852
C[OH+]c1ccc(SC)[nH]1,O,759

COc1ccc([N+](=O)[O-])[nH]1:

ion formed,atom,proton affinity (kJ/mol)
C[OH+]c1ccc([N+](=O)[O-])[nH]1,O,706